# Conformers (computed, gas phase, atoms numbered as in the SMILES, hydrogens last, from a machine-learned potential, ±0.004 eV)

## C=CCC(=O)O/N=C\Cl

conformer: shape, relative energy (eV)
- 1: C1-C2-C3-C4 -128°; C2-C3-C4-O5 -13°; C3-C4-O6-N7 178°; C4-O6-N7-C8 -179°, 0.000
- 2: C1-C2-C3-C4 -130°; C2-C3-C4-O5 -25°; C3-C4-O6-N7 173°; C4-O6-N7-C8 172°, 0.002
- 3: C1-C2-C3-C4 121°; C2-C3-C4-O5 77°; C3-C4-O6-N7 176°; C4-O6-N7-C8 178°, 0.013
- 4: C1-C2-C3-C4 -127°; C2-C3-C4-O5 -2°; C3-C4-O6-N7 0°; C4-O6-N7-C8 -179°, 0.034

## CP(C)[C@H](c1ccccn1)c1cnc2ccccc2n1

- 1: C1-P2-C4-C5 89°; P2-C4-C5-C6 130°; P2-C4-C11-C12 83°, 0.000
- 2: C1-P2-C4-C5 -171°; P2-C4-C5-C6 -67°; P2-C4-C11-C12 -126°, 0.006
- 3: C1-P2-C4-C5 -160°; P2-C4-C5-C6 124°; P2-C4-C11-C12 64°, 0.009
- 4: C1-P2-C4-C5 48°; P2-C4-C5-C6 -84°; P2-C4-C11-C12 -112°, 0.012
- 5: C1-P2-C4-C5 55°; P2-C4-C5-C6 -82°; P2-C4-C11-C12 -102°, 0.017